## Reaction energies, calculated (gas phase, 298.15 K, ±0.019 to 0.05 eV)

reaction                                                                                                                       reaction enthalpy (eV)  Gibbs energy of reaction (eV)  log10 K
c1ccc(-c2ccc3cc[nH]c3c2)cc1 + ClCl (chlorine) ⇌ Clc1cccc(-c2ccc3cc[nH]c3c2)c1 + Cl (hydrogen chloride)                         -1.291                  -1.264                         21.4
c1ccc(-c2ccc3cc[nH]c3c2)cc1 + O[N+](=O)[O-] (nitric acid) ⇌ O=[N+]([O-])c1cc2ccc(-c3ccccc3)cc2[nH]1 + O (water)                -1.303                  -1.232                         20.8
c1ccc(-c2ccc3cc[nH]c3c2)cc1 + O[N+](=O)[O-] (nitric acid) ⇌ O=[N+]([O-])c1cc2cc[nH]c2cc1-c1ccccc1 + O (water)                  -1.180                  -1.118                         18.9
c1ccc(-c2ccc3cc[nH]c3c2)cc1 + ClCl (chlorine) ⇌ Clc1ccccc1-c1ccc2cc[nH]c2c1 + Cl (hydrogen chloride)                           -1.210                  -1.180                         20.0
NC(=O)n1nc(C=O)c(OCc2nn[nH]n2)c1C(=NO)OB(O)O + C (methane) ⇌ C=O (formaldehyde) + Cc1nn(C(N)=O)c(C(=NO)OB(O)O)c1OCc1nn[nH]n1   0.309                   0.200                          -3.4
NC(=O)n1nc(C=O)c(OCc2nn[nH]n2)c1C(=NO)OB(O)O + C (methane) ⇌ Cc1c(OCc2nn[nH]n2)c(C=O)nn1C(N)=O + ON=COB(O)O                    0.161                   0.001                          -0.0
NC(=O)n1nc(C=O)c(OCc2nn[nH]n2)c1C(=NO)OB(O)O + NO (hydroxylamine) ⇌ NC(=O)n1nc(C=NO)c(OCc2nn[nH]n2)c1C(=NO)OB(O)O + O (water)  -0.321                  -0.257                         4.4
NC(=O)n1nc(C=O)c(OCc2nn[nH]n2)c1C(=NO)OB(O)O + O (water) ⇌ N (ammonia) + O=Cc1nn(C(=O)O)c(C(=NO)OB(O)O)c1OCc1nn[nH]n1          0.436                   0.439                          -7.4
C=C(C)C(=N)CO ⇌ C=C(C)C(=N)C=O + [H][H] (hydrogen)                                                                             0.959                   0.571                          -9.6
C=C(C)C(=N)CO + [H][H] (hydrogen) ⇌ CC(C)C(=N)CO                                                                               -1.156                  -0.790                         13.4
C=C(C)C(=N)CO + [H][H] (hydrogen) ⇌ C=C(C)C(N)CO                                                                               -0.805                  -0.439                         7.4
C=C(C)C(=N)CO + O (water) ⇌ CC(C)(O)C(=N)CO                                                                                    -0.475                  0.020                          -0.3
CN(CC(C)(C)C)C(=O)CC(N)=O + C (methane) ⇌ CCC(N)=O + CN(C=O)CC(C)(C)C                                                          0.358                   0.187                          -3.2
CN(CC(C)(C)C)C(=O)CC(N)=O + ClCl (chlorine) ⇌ CN(CC(C)(C)C)C(=O)C(Cl)C(N)=O + Cl (hydrogen chloride)                           -1.019                  -0.986                         16.7
CN(CC(C)(C)C)C(=O)CC(N)=O + O (water) ⇌ CNCC(C)(C)C + NC(=O)CC(=O)O                                                            0.342                   0.214                          -3.6
CN(CC(C)(C)C)C(=O)CC(N)=O + ClCl (chlorine) ⇌ CN(C(=O)CC(N)=O)C(Cl)C(C)(C)C + Cl (hydrogen chloride)                           -1.275                  -1.252                         21.2
CC(=O)Nc1ccc2c(CO)c[nH]c2c1 + O (water) ⇌ CC(=O)O (acetic acid) + Nc1ccc2c(CO)c[nH]c2c1                                        0.133                   0.064                          -1.1
CC(=O)Nc1ccc2c(CO)c[nH]c2c1 + ClCl (chlorine) ⇌ O=C(CCl)Nc1ccc2c(CO)c[nH]c2c1 + Cl (hydrogen chloride)                         -1.177                  -1.120                         18.9
CC(=O)Nc1ccc2c(CO)c[nH]c2c1 ⇌ CC(=O)Nc1ccc2c(C=O)c[nH]c2c1 + [H][H] (hydrogen)                                                 0.513                   0.159                          -2.7
CC(=O)Nc1ccc2c(CO)c[nH]c2c1 + O[N+](=O)[O-] (nitric acid) ⇌ CC(=O)Nc1ccc2c(CO)c([N+](=O)[O-])[nH]c2c1 + O (water)              -1.343                  -1.244                         21.0
OCC(O)(O)OC(F)(F)F ⇌ O=CC(O)(O)OC(F)(F)F + [H][H] (hydrogen)                                                                   1.066                   0.670                          -11.3
OCC(O)(O)OC(F)(F)F ⇌ OC=C(O)OC(F)(F)F + O (water)                                                                              1.122                   0.604                          -10.2
OCC(O)(O)OC(F)(F)F + ClCl (chlorine) ⇌ OC(Cl)C(O)(O)OC(F)(F)F + Cl (hydrogen chloride)                                         -1.260                  -1.229                         20.8
OCC(O)(O)OC(F)(F)F + C (methane) ⇌ CC(O)(O)OC(F)(F)F + CO (methanol)                                                           0.307                   0.212                          -3.6
CC(=O)C(C)C + [H][H] (hydrogen) ⇌ CC(C)C(C)O                                                                                   -0.586                  -0.183                         3.1
CC(=O)C(C)C + CO (methanol) ⇌ COC(C)(O)C(C)C                                                                                   -0.363                  0.248                          -4.2
CC(=O)C(C)C + ClCl (chlorine) ⇌ CC(=O)C(C)CCl + Cl (hydrogen chloride)                                                         -1.241                  -1.212                         20.5
CC(=O)C(C)C + ClCl (chlorine) ⇌ CC(C)C(=O)CCl + Cl (hydrogen chloride)                                                         -1.071                  -1.049                         17.7
C=CC([SiH3])CC(C=C)CF + Br (hydrogen bromide) ⇌ C=CC([SiH3])CC(CF)CCBr                                                         -0.649                  -0.150                         2.5
C=CC([SiH3])CC(C=C)CF + C=CC=C (1,3-butadiene) ⇌ C=CC(CF)CC([SiH3])C1CC=CCC1                                                   -1.581                  -0.913                         15.4
C=CC([SiH3])CC(C=C)CF + O (water) ⇌ C=CC(CF)CC([SiH3])C(C)O                                                                    -0.426                  0.093                          -1.6
C=CC([SiH3])CC(C=C)CF + BrBr (bromine) ⇌ C=CC(CF)CC([SiH3])C(Br)CBr                                                            -1.157                  -0.612                         10.4
CCc1cccc(S(=O)(=O)NCC(C)=O)c1 + ClCl (chlorine) ⇌ CC(=O)CNS(=O)(=O)c1cccc(CCCl)c1 + Cl (hydrogen chloride)                     -1.299                  -1.240                         21.0
CCc1cccc(S(=O)(=O)NCC(C)=O)c1 + C#N (hydrogen cyanide) ⇌ CCc1cccc(S(=O)(=O)NCC(C)(O)C#N)c1                                     -0.461                  0.052                          -0.9
CCc1cccc(S(=O)(=O)NCC(C)=O)c1 + C (methane) ⇌ CC(C)=O (acetone) + CCc1cccc(S(=O)(=O)NC)c1                                      0.226                   0.086                          -1.5
CCc1cccc(S(=O)(=O)NCC(C)=O)c1 + ClCl (chlorine) ⇌ CCc1cccc(S(=O)(=O)NCC(C)=O)c1Cl + Cl (hydrogen chloride)                     -1.098                  -1.044                         17.6
CCCNC(=O)NCC(C)=O + C (methane) ⇌ CC (ethane) + CCNC(=O)NCC(C)=O                                                               0.104                   0.049                          -0.8
CCCNC(=O)NCC(C)=O + CN (methylamine) ⇌ CCCNC(=O)NCC(C)=NC + O (water)                                                          -0.025                  0.041                          -0.7
CCCNC(=O)NCC(C)=O + C#N (hydrogen cyanide) ⇌ CCCNC(=O)NCC(C)(O)C#N                                                             -0.640                  -0.101                         1.7
CCCNC(=O)NCC(C)=O + CO (methanol) ⇌ CCCNC(=O)NCC(C)(O)OC                                                                       -0.427                  0.174                          -2.9
COC(C)CCC1CC1 + C (methane) ⇌ CC (ethane) + COCCCC1CC1                                                                         0.249                   0.205                          -3.5
COC(C)CCC1CC1 + C (methane) ⇌ CCCC1CC1 + CCOC                                                                                  0.257                   0.139                          -2.3
COC(C)CCC1CC1 + ClCl (chlorine) ⇌ COC(C)CC(Cl)C1CC1 + Cl (hydrogen chloride)                                                   -1.424                  -1.413                         23.9
COC(C)CCC1CC1 + [H][H] (hydrogen) ⇌ CCCCCC(C)OC                                                                                -1.530                  -1.217                         20.6
CC(=O)OC(C)(C)C + O (water) ⇌ CC(=O)O (acetic acid) + CC(C)(C)O (tert-butanol)                                                 0.079                   0.012                          -0.2
CC(=O)OC(C)(C)C + C (methane) ⇌ CC (ethane) + CC(=O)OC(C)C                                                                     0.192                   0.131                          -2.2
CC(=O)OC(C)(C)C + ClCl (chlorine) ⇌ CC(C)(C)OC(=O)CCl + Cl (hydrogen chloride)                                                 -1.020                  -0.984                         16.6
CC(=O)OC(C)(C)C + ClCl (chlorine) ⇌ CC(=O)OC(C)(C)CCl + Cl (hydrogen chloride)                                                 -1.203                  -1.174                         19.9